# Isomers (calculated, isolated molecules, 298.15 K)

## C11H14O (±0.9 kJ/mol)

isomer	ΔH relative to the lowest isomer listed (kJ/mol)
C=C/C=C(/C(=O)C(=C)C)C1CC1	2
C=C/C=C(\C(=O)C(=C)C)C1CC1	0

## C14H17N3O3S (±4 kJ/mol)

isomer	ΔH relative to the lowest isomer listed (kJ/mol)
N#CO[C@H]1SCC[C@]2(NC(=O)c3ccon3)CCCC[C@@H]12	283
C=Cc1nsnc1OC(=O)c1c[nH]c(CC)c1CCCO	182
CN(C)c1cccc2c1[C@H](NS(=O)(=O)c1cnco1)CC2	249
CC(=O)Nc1cc(NC(=O)[C@H]2CC[C@@H](C(C)=O)S2)ccn1	0
CC(=O)Nc1cc(/C=N/C2CCCC2)cc(S)c1[N+](=O)[O-]	381
C=Cc1cc2ccc(S(N)(=O)=O)cc2cc1OCCNN	305
CS(=O)(=O)c1ccc(CN2CCCOC2)c2ncncc12	231

## C5H11NO2 (±1.5 kJ/mol)

isomer	ΔH relative to the lowest isomer listed (kJ/mol)
CC1(CN)OCCO1	87
CCC(=O)OCCN	17
CCC(C)(C)[N+](=O)[O-]	252
CO[C@H]1CCN(O)C1	252
C[C@H]1CN(O)CCO1	215
CC(=O)O[C@H](C)CN	0
CN(C)[C@H]1COCO1	148
CC(=O)NCCCO	6

## C10H14O2 (±0.9 kJ/mol)

isomer	ΔH relative to the lowest isomer listed (kJ/mol)
C=C/C=C(/CCO)C(=O)C1CC1	9
C=C/C=C(\CCO)C(=O)C1CC1	0

## C8H12O2 (±0.8 kJ/mol)

isomer	ΔH relative to the lowest isomer listed (kJ/mol)
C=C(C)[C@H]1C[C@H]1C(=O)OC	8
C=C(C)[C@H]1C[C@@H]1C(=O)OC	0

## C12H15N (±1 kJ/mol)

isomer	ΔH relative to the lowest isomer listed (kJ/mol)
NC/C=C/[C@H]1C[C@H]1c1ccccc1	0
NC/C=C\[C@H]1C[C@H]1c1ccccc1	3
NC/C=C\[C@H]1C[C@@H]1c1ccccc1	2
NC/C=C/[C@H]1C[C@@H]1c1ccccc1	0

## C8H10N2O2 (±0.9 kJ/mol)

isomer	ΔH relative to the lowest isomer listed (kJ/mol)
CC[C@H]1C(=O)NC(=O)[C@H]1CC#N	7
CC[C@H]1C(=O)NC(=O)[C@@H]1CC#N	0

## C13H17F3Si (±1.1 kJ/mol)

isomer	ΔH relative to the lowest isomer listed (kJ/mol)
C/C(=C/[Si](C)(C)C)c1ccc(C(F)(F)F)cc1	0
C/C(=C\[Si](C)(C)C)c1ccc(C(F)(F)F)cc1	1